# Geometry (computed, gas phase, Å, at the energy minimum)

14
C3H2F4N4O
F -0.21 -1.70 1.58
F 0.13 -3.15 0.05
N -0.06 2.61 0.78
C -0.69 -2.18 0.43
F -1.89 -2.70 0.67
N 0.36 -0.50 -0.78
C 1.05 2.67 0.16
O 1.41 1.56 -0.53
N -0.55 1.31 0.49
H -1.60 -0.59 -0.36
F 1.89 3.66 0.10
H 0.68 -0.55 -1.73
N -0.84 -1.22 -0.59
C 0.34 0.77 -0.26
SMILES: Fc1nnc(NNC(F)(F)F)o1